# Geometry (calculated, gas phase, Å, at the energy minimum)

## Nc1nc(Cl)ns1, C2H2ClN3S

Rotational constants (GHz): 4.242, 1.290, 0.989

9
C2H2ClN3S
H 1.570 1.763 -0.239
Cl -0.625 -1.972 2.494
C -0.586 -1.139 1.002
H 0.882 1.593 -1.785
N 0.779 1.484 -0.793
N 0.262 -0.082 0.878
S -1.051 -0.504 -1.245
C 0.120 0.388 -0.336
N -1.352 -1.531 0.025

## COc1cccc2ccc(O)cc12, C11H10O2

Rotational constants (GHz): 1.295, 0.668, 0.442

23
C11H10O2
H -2.434 1.589 2.960
H -0.661 3.894 1.042
C -1.059 2.063 1.377
C 0.711 -0.333 -0.856
O 1.381 0.602 -1.583
H -2.267 -0.855 2.603
C -0.131 0.197 0.165
C -1.702 -0.172 1.984
C -0.867 -0.705 0.970
C 0.806 -1.689 -1.053
C -1.800 1.178 2.188
H 0.327 2.268 -0.239
H 3.020 -0.508 -2.200
H 1.443 -2.094 -1.823
H -1.325 -2.778 1.371
C 0.062 -2.575 -0.239
H 2.663 0.998 -3.075
H 1.663 -0.445 -3.351
H 0.150 -3.638 -0.410
C 2.228 0.121 -2.608
O -1.213 3.392 1.645
C -0.756 -2.101 0.749
C -0.240 1.590 0.384